## Conformers, computed (isolated molecules, atoms numbered as in the SMILES, hydrogens last, ±0.4 kJ/mol)

### C[Si](C)(C)[C@H]1C[C@H]2CCCCSC[C@@H]2C[C@@H]1F

conformer: shape | relative energy (kJ/mol)
- 1: C1-Si2-C5-C6 160°; Si2 on C5 equatorial; C8 on C7 equatorial; C13 on C14 equatorial; F17 on C16 equatorial | 0.0
- 2: C1-Si2-C5-C6 -77°; Si2 on C5 equatorial; C8 on C7 equatorial; C13 on C14 equatorial; F17 on C16 equatorial | 2.9
- 3: C1-Si2-C5-C6 -79°; Si2 on C5 equatorial; C8 on C7 equatorial; C13 on C14 equatorial; F17 on C16 equatorial | 3.5
- 4: C1-Si2-C5-C6 161°; Si2 on C5 equatorial; C8 on C7 equatorial; C13 on C14 equatorial; F17 on C16 equatorial | 4.6

### C[Si](C)(C)[C@H]1C[C@@H]2CCCCSC[C@H]2C[C@H]1F

- 1: C1-Si2-C5-C6 -89°; Si2 on C5 axial; C8 on C7 equatorial; C13 on C14 equatorial; F17 on C16 equatorial | 0.0
- 2: C1-Si2-C5-C6 -67° | 10.2
- 3: C1-Si2-C5-C6 -49° | 13.6
- 4: C1-Si2-C5-C6 -173° | 14.1
- 5: C1-Si2-C5-C6 178° | 14.1

### C[Si](C)(C)[C@H]1C[C@H]2CCNC[C@H]2N[C@H]1CCc1nccnn1

- 1: C1-Si2-C5-C6 28°; N13-C14-C15-C16 -60°; C14-C15-C16-C17 67°; C15-C16-C17-N18 55°; Si2 on C5 axial; C8 on C7 axial; C11 on C12 equatorial; C15 on C14 equatorial; C6 on C7 equatorial; N13 on C12 axial | 0.0
- 2: C1-Si2-C5-C6 144°; N13-C14-C15-C16 -61°; C14-C15-C16-C17 177°; C15-C16-C17-N18 -75°; Si2 on C5 axial; C8 on C7 axial; C11 on C12 equatorial; C15 on C14 equatorial; C6 on C7 equatorial; N13 on C12 axial | 6.7
- 3: C1-Si2-C5-C6 -97°; N13-C14-C15-C16 -64°; C14-C15-C16-C17 177°; C15-C16-C17-N18 173°; Si2 on C5 axial; C8 on C7 axial; C11 on C12 equatorial; C15 on C14 equatorial; C6 on C7 equatorial; N13 on C12 axial | 8.2
- 4: C1-Si2-C5-C6 144°; N13-C14-C15-C16 -61°; C14-C15-C16-C17 -62°; C15-C16-C17-N18 130°; Si2 on C5 axial; C8 on C7 axial; C11 on C12 equatorial; C15 on C14 equatorial; C6 on C7 equatorial; N13 on C12 axial | 8.7
- 5: C1-Si2-C5-C6 -48°; N13-C14-C15-C16 -46°; C14-C15-C16-C17 -61°; C15-C16-C17-N18 154°; Si2 on C5 equatorial; C8 on C7 equatorial; C11 on C12 axial; C15 on C14 axial; C6 on C7 axial; N13 on C12 equatorial | 10.8